Enthalpies of isomers, calculated (isolated molecules, 298.15 K)

C10H12N2O3 (±3 kJ/mol):

isomer: ΔH relative to the lowest isomer listed (kJ/mol)
Nc1ccc(CC(=O)NCC(=O)O)cc1: 0
COC(=O)CNc1cccc(C(N)=O)c1: 49
O=C(Oc1cn[nH]c1)[C@@]12CCCO[C@@H]1C2: 291
O=CN(CCc1ccccc1)C[N+](=O)[O-]: 357
O=[N+]([O-])c1ccc([C@@H]2N[C@@H]2CCO)cc1: 477

C10H15NO2 (±2 kJ/mol):

NC(=O)[C@@H]1CCC(=O)[C@@H](C2CC2)C1: 0
C=C[C@@H](C=O)C[C@H](C=C)NC(C)=O: 87

C7H8ClNO (±1.9 kJ/mol):

OC[C@@H](Cl)c1ccncc1: 0
C#CN1CC[C@@H](Cl)CC1=O: 131
C#CC[C@@H]1C(=O)N[C@H]1CCl: 161
C#C[C@@H]1CCN(Cl)C(=O)C1: 212

C9H12BNO2 (±1 kJ/mol):

OB(O)[C@@H]1CC[C@H]1c1ccncc1: 0
OB(O)[C@@H]1CC[C@@H]1c1ccncc1: 6